Computed positions (Å) and forces (kcal/mol/Å, ±0.2), distorted molecules. Atoms in the order of the SMILES, hydrogens last

**CS(=O)(=O)c1cccc(CC(N)=O)c1**

Energy above the relaxed shape: 79.9 kcal/mol

{"atoms": ["C", "S", "O", "O", "C", "C", "C", "C", "C", "C", "C", "N", "O", "C", "H", "H", "H", "H", "H", "H", "H", "H", "H", "H", "H"],
 "positions": [[3.516, 0.146, 1.029], [2.551, -1.157, 0.478], [3.303, -1.849, -0.498], [1.975, -1.842, 1.619], [1.209, -0.254, -0.274], [1.347, 0.032, -1.607], [0.226, 0.769, -2.157], [-0.947, 1.055, -1.469], [-1.026, 0.772, -0.088], [-2.3, 0.876, 0.705], [-3.333, -0.139, 0.66], [-2.907, -1.221, 0.321], [-4.551, 0.259, 0.999], [0.026, 0.077, 0.476], [3.708, 0.766, 0.298], [2.892, 0.794, 1.914], [4.329, -0.381, 1.501], [2.203, -0.157, -2.175], [0.167, 1.005, -3.271], [-1.877, 1.544, -1.934], [-2.032, 0.929, 1.861], [-2.766, 1.808, 0.415], [-3.833, -1.954, 0.025], [-2.101, -1.625, -0.09], [0.052, -0.283, 1.501]],
 "forces": [[-59.3, -16.1, 156.4], [-63.1, 4.2, 37.0], [11.3, -14.5, -22.1], [15.0, 5.0, -16.8], [-11.9, -11.7, 9.3], [-76.3, 52.5, 3.3], [1.6, -9.9, -52.1], [-21.1, 18.9, 7.9], [-3.7, -39.8, 0.2], [47.1, 71.8, 61.2], [-137.2, 200.5, 62.2], [-99.3, -281.7, -85.6], [99.0, -57.1, -33.9], [49.1, -13.4, -6.2], [34.4, 68.6, -86.5], [38.7, -45.9, -56.6], [16.3, 8.8, 2.0], [24.0, -11.2, -16.1], [12.6, -7.8, 36.9], [41.6, -17.8, 9.1], [-9.9, 6.0, -52.7], [-6.4, 6.8, 8.3], [79.3, 57.6, 36.0], [27.1, 21.0, -0.4], [-8.7, 5.0, -0.9]]}

**CO/C=C/C(=O)CCC(=O)O**

Energy above the relaxed shape: 18.8 kcal/mol

{"atoms": ["C", "O", "C", "C", "C", "O", "C", "C", "C", "O", "O", "H", "H", "H", "H", "H", "H", "H", "H", "H", "H"],
 "positions": [[3.046, -2.173, -1.368], [2.175, -1.593, -2.329], [1.094, -0.974, -1.848], [0.727, -0.837, -0.564], [-0.508, -0.099, -0.255], [-1.224, 0.392, -1.111], [-0.864, 0.007, 1.214], [-2.054, 0.914, 1.442], [-1.717, 2.346, 1.13], [-0.605, 2.8, 1.053], [-2.885, 2.92, 1.017], [3.863, -2.611, -1.927], [2.526, -2.944, -0.799], [3.425, -1.409, -0.688], [0.484, -0.554, -2.635], [1.308, -1.233, 0.256], [-1.071, -1.001, 1.581], [0.01, 0.371, 1.756], [-2.902, 0.62, 0.825], [-2.377, 0.879, 2.483], [-2.514, 3.997, 0.805]],
 "forces": [[-0.7, 0.5, 0.5], [0.5, -0.3, -0.3], [0.0, -0.1, -0.4], [0.1, 0.0, 1.0], [-0.8, 0.3, -0.3], [0.8, -0.4, 0.6], [-2.0, -2.7, 1.0], [15.7, -17.4, 2.3], [8.1, -62.8, 12.5], [-10.9, 17.8, -3.4], [31.9, 160.3, -31.8], [0.5, -0.3, -0.5], [0.1, 0.1, 0.0], [0.0, -0.1, 0.0], [-0.1, 0.1, -0.1], [-0.3, 0.1, -0.4], [1.0, -0.6, -0.3], [0.2, 0.1, 0.1], [1.7, -0.2, 0.6], [0.6, -0.3, 0.1], [-46.3, -94.2, 18.7]]}

**C#CC/C=C\[C@H](CC=C)OC=C**

Energy above the relaxed shape: 9.5 kcal/mol

{"atoms": ["C", "C", "C", "C", "C", "C", "C", "C", "C", "O", "C", "C", "H", "H", "H", "H", "H", "H", "H", "H", "H", "H", "H", "H", "H", "H"],
 "positions": [[4.057, -0.464, -1.188], [3.104, 0.282, -1.219], [1.956, 1.131, -1.219], [0.738, 0.513, -2.014], [-0.331, 0.076, -1.426], [-0.611, -0.028, 0.089], [0.001, -1.314, 0.663], [-0.213, -1.36, 2.141], [-0.782, -2.354, 2.816], [-2.012, -0.088, 0.268], [-2.717, 1.053, 0.127], [-2.262, 2.232, -0.242], [4.851, -1.14, -1.121], [2.186, 2.1, -1.706], [1.644, 1.398, -0.204], [0.874, 0.457, -3.031], [-1.093, -0.397, -2.031], [-0.191, 0.864, 0.579], [1.05, -1.306, 0.415], [-0.432, -2.18, 0.162], [0.19, -0.541, 2.763], [-0.893, -2.342, 3.87], [-1.202, -3.155, 2.242], [-3.789, 0.925, 0.4], [-2.986, 3.068, -0.299], [-1.289, 2.436, -0.539]],
 "forces": [[-22.7, 15.8, 0.0], [26.5, -21.7, 3.5], [-47.1, 23.2, -24.8], [64.7, 32.5, 56.9], [-39.7, -28.1, 34.1], [12.2, 6.5, -37.7], [-17.4, 14.8, 4.4], [15.3, 6.4, 22.1], [-2.9, 3.5, -25.7], [-4.9, -9.4, 11.8], [-26.7, -13.8, 12.7], [-42.2, 34.6, -1.0], [13.2, -9.1, -0.7], [1.7, -10.6, 4.2], [3.1, -5.9, -2.9], [4.6, -3.3, -50.5], [-5.6, 1.3, -0.9], [-5.6, -7.0, 4.3], [11.5, 1.6, -0.1], [-3.3, 0.0, 1.6], [-2.8, -4.4, -15.2], [-1.2, -0.5, 15.7], [-4.4, -12.4, 1.7], [24.7, -3.0, -6.3], [13.4, -16.3, 2.1], [35.6, 5.1, -9.2]]}